Conformers, computed (isolated molecules, atoms numbered as in the SMILES, hydrogens last, ±0.1 kcal/mol):

CO/C(=N\c1nnno1)c1cc(C=O)ccc1F

conformer: shape, energy above the lowest (kcal/mol)
- 1: C1-O2-C3-N4 12°; C3-N4-C5-N6 59°; O2-C3-C10-C11 -149°; C11-C12-C13-O14 -180°, 0.00
- 2: C1-O2-C3-N4 -13°; C3-N4-C5-N6 -57°; O2-C3-C10-C11 146°; C11-C12-C13-O14 0°, 0.75
- 3: C1-O2-C3-N4 -12°; C3-N4-C5-N6 -54°; O2-C3-C10-C11 -28°; C11-C12-C13-O14 0°, 0.96
- 4: C1-O2-C3-N4 -162°; C3-N4-C5-N6 75°; O2-C3-C10-C11 -128°; C11-C12-C13-O14 180°, 1.81
- 5: C1-O2-C3-N4 -169°; C3-N4-C5-N6 -93°; O2-C3-C10-C11 -120°; C11-C12-C13-O14 1°, 2.78

O=C(O)c1c[nH]c2cc(CO)ccc12

- 1: O1-C2-O3-H15 0°; O1-C2-C4-C5 180°; C8-C9-C10-O11 -73°; C9-C10-O11-H21 -52°, 0.00
- 2: O1-C2-O3-H15 0°; O1-C2-C4-C5 0°; C8-C9-C10-O11 -33°; C9-C10-O11-H21 -59°, 0.18
- 3: O1-C2-O3-H15 0°; O1-C2-C4-C5 -180°; C8-C9-C10-O11 -1°; C9-C10-O11-H21 179°, 0.24
- 4: O1-C2-O3-H15 0°; O1-C2-C4-C5 0°; C8-C9-C10-O11 0°; C9-C10-O11-H21 -180°, 0.68
- 5: O1-C2-O3-H15 0°; O1-C2-C4-C5 -180°; C8-C9-C10-O11 125°; C9-C10-O11-H21 171°, 1.26

C[C@H](CBr)OC(=O)Cc1ccc(F)cc1

- 1: C1-C2-C3-Br4 -63°; C1-C2-O5-C6 -164°; C2-O5-C6-O7 6°; O5-C6-C8-C9 76°; C6-C8-C9-C10 -101°, 0.00
- 2: C1-C2-C3-Br4 68°; C1-C2-O5-C6 -159°; C2-O5-C6-O7 3°; O5-C6-C8-C9 76°; C6-C8-C9-C10 80°, 0.36
- 3: C1-C2-C3-Br4 -61°; C1-C2-O5-C6 -158°; C2-O5-C6-O7 -1°; O5-C6-C8-C9 -78°; C6-C8-C9-C10 -83°, 0.46
- 4: C1-C2-C3-Br4 176°; C1-C2-O5-C6 -83°; C2-O5-C6-O7 -1°; O5-C6-C8-C9 -77°; C6-C8-C9-C10 100°, 0.50
- 5: C1-C2-C3-Br4 69°; C1-C2-O5-C6 -155°; C2-O5-C6-O7 -3°; O5-C6-C8-C9 -80°; C6-C8-C9-C10 -78°, 0.60

CC(=O)[C@H]1CO[C@H](F)C1

- 1: C1-C2-C4-C5 77°, 0.00
- 2: C1-C2-C4-C5 79°, 0.03
- 3: C1-C2-C4-C5 180°, 0.16
- 4: C1-C2-C4-C5 -47°, 1.40

CC(=O)[C@H]1CO[C@@H](F)C1

- 1: C1-C2-C4-C5 59°, 0.00
- 2: C1-C2-C4-C5 -77°, 0.01
- 3: C1-C2-C4-C5 5°, 0.19

CP(C)/C=C/c1ccncc1

- 1: C1-P2-C4-C5 -121°; C4-C5-C6-C7 -167°, 0.00
- 2: C1-P2-C4-C5 128°; C4-C5-C6-C7 167°, 0.06